## Proton affinities, calculated (gas phase, 298.15 K, from a machine-learned potential, ±0.5 kcal/mol)

### OC1CCC(Cl)C1

ion formed: atom, proton affinity (kcal/mol)
[OH2+]C1CCC(Cl)C1: O, 196.2

### OCC1CCC(CO)C1

OCC1CCC(C[OH2+])C1: O, 213.6